# Computed bond strengths (gas phase, 298.15 K, some bonds left out, machine-learned potential, ±0.5 kcal/mol)

## CS(=O)(=O)C(O)C(=O)OCC(=O)O

bond: radicals formed; bond dissociation enthalpy (kcal/mol)
C-S: methyl radical ([CH3]) + O=C(O)COC(=O)C(O)[S](=O)=O; 71.5
C-S: C[S](=O)=O + O=C(O)COC(=O)[CH]O; 52.9
C-O: CS(=O)(=O)[CH]C(=O)OCC(=O)O + hydroxyl radical ([OH]); 93.2
C-C: CS(=O)(=O)[CH]O + O=[C]OCC(=O)O; 85.6
C-O: CS(=O)(=O)C(O)[C]=O + [O]CC(=O)O; 103.4
C-O: CS(=O)(=O)C(O)C([O])=O + [CH2]C(=O)O; 87.3
C-C: [CH2]OC(=O)C(O)S(C)(=O)=O + O=[C]O; 90.5
C-O: CS(=O)(=O)C(O)C(=O)OC[C]=O + hydroxyl radical ([OH]); 109.5
C-H: [CH2]S(=O)(=O)C(O)C(=O)OCC(=O)O + hydrogen atom ([H]); 104.8
C-H: CS(=O)(=O)[C](O)C(=O)OCC(=O)O + hydrogen atom ([H]); 90.6
C-H: CS(=O)(=O)C(O)C(=O)O[CH]C(=O)O + hydrogen atom ([H]); 95.5
O-H: CS(=O)(=O)C(O)C(=O)OCC([O])=O + hydrogen atom ([H]); 112.3

## CC(c1ccccc1)c1ccc([N+](=O)[O-])cc1

C-C: methyl radical ([CH3]) + O=[N+]([O-])c1ccc([CH]c2ccccc2)cc1; 71.3
C-C: C[CH]c1ccc([N+](=O)[O-])cc1 + phenyl radical ([c]1ccccc1); 88.2
C-C: C[CH]c1ccccc1 + O=[N+]([O-])c1cc[c]cc1; 90.4
C-H: [CH2]C(c1ccccc1)c1ccc([N+](=O)[O-])cc1 + hydrogen atom ([H]); 102.1
C-H: C[C](c1ccccc1)c1ccc([N+](=O)[O-])cc1 + hydrogen atom ([H]); 82.8
C-H: CC(c1[c]cccc1)c1ccc([N+](=O)[O-])cc1 + hydrogen atom ([H]); 111.9
C-H: CC(c1c[c]ccc1)c1ccc([N+](=O)[O-])cc1 + hydrogen atom ([H]); 112.6
C-H: CC(c1cc[c]cc1)c1ccc([N+](=O)[O-])cc1 + hydrogen atom ([H]); 113.1
C-H: CC(c1[c]cc([N+](=O)[O-])cc1)c1ccccc1 + hydrogen atom ([H]); 112.7
C-H: CC(c1c[c]c([N+](=O)[O-])cc1)c1ccccc1 + hydrogen atom ([H]); 115.3

## OB(O)c1ncns1

B-O: hydroxyl radical ([OH]) + O[B]c1ncns1; 146.4
C-B: O[B]O + [c]1ncns1; 116.2
O-H: [O]B(O)c1ncns1 + hydrogen atom ([H]); 112.7
C-H: OB(O)c1n[c]ns1 + hydrogen atom ([H]); 107.6

## COCCC(=N)OCC(=O)O

C-O: methyl radical ([CH3]) + N=C(CC[O])OCC(=O)O; 84.8
C-O: methoxy radical (C[O]) + [CH2]CC(=N)OCC(=O)O; 87.1
C-C: [CH2]OC + [CH2]C(=N)OCC(=O)O; 82.7
C-C: [CH2]COC + N=[C]OCC(=O)O; 98.1
C-O: COCC[C]=N + [O]CC(=O)O; 100.5
C-O: COCCC(=N)[O] + [CH2]C(=O)O; 76.0
C-C: [CH2]OC(=N)CCOC + O=[C]O; 90.7
C-O: COCCC(=N)OC[C]=O + hydroxyl radical ([OH]); 110.9
C-H: [CH2]OCCC(=N)OCC(=O)O + hydrogen atom ([H]); 97.3
C-H: CO[CH]CC(=N)OCC(=O)O + hydrogen atom ([H]); 95.5
C-H: COC[CH]C(=N)OCC(=O)O + hydrogen atom ([H]); 95.4
N-H: COCCC(=[N])OCC(=O)O + hydrogen atom ([H]); 99.7
C-H: COCCC(=N)O[CH]C(=O)O + hydrogen atom ([H]); 92.2
O-H: COCCC(=N)OCC([O])=O + hydrogen atom ([H]); 111.6